Bond dissociation enthalpy by substituent (calculated, gas phase, 298.15 K, ±0.5 kcal/mol)

substituent,molecule,product,bond dissociation enthalpy (kcal/mol)
bromo,CC(=O)Nc1cnc(Br)cn1,CC(=O)Nc1cnc(Br)[c]n1 + [H],109.3
ethynyl,C#Cc1cnc(NC(C)=O)cn1,C#Cc1[c]nc(NC(C)=O)cn1 + [H],108.7
mercapto,CC(=O)Nc1cnc(S)cn1,CC(=O)Nc1cnc(S)[c]n1 + [H],108.0
amino,CC(=O)Nc1cnc(N)cn1,CC(=O)Nc1cnc(N)[c]n1 + [H],106.7
formyl,CC(=O)Nc1cnc(C=O)cn1,CC(=O)Nc1cnc(C=O)[c]n1 + [H],109.7
fluoro,CC(=O)Nc1cnc(F)cn1,CC(=O)Nc1cnc(F)[c]n1 + [H],109.0
aminomethyl,CC(=O)Nc1cnc(CN)cn1,CC(=O)Nc1cnc(CN)[c]n1 + [H],107.8
nitro,CC(=O)Nc1cnc([N+](=O)[O-])cn1,CC(=O)Nc1cnc([N+](=O)[O-])[c]n1 + [H],110.0
phenyl,CC(=O)Nc1cnc(-c2ccccc2)cn1,CC(=O)Nc1cnc(-c2ccccc2)[c]n1 + [H],106.2
cyano,CC(=O)Nc1cnc(C#N)cn1,CC(=O)Nc1cnc(C#N)[c]n1 + [H],109.2
methylthio,CSc1cnc(NC(C)=O)cn1,CSc1[c]nc(NC(C)=O)cn1 + [H],107.8
acetyl,CC(=O)Nc1cnc(C(C)=O)cn1,CC(=O)Nc1cnc(C(C)=O)[c]n1 + [H],109.6
tert-butyl,CC(=O)Nc1cnc(C(C)(C)C)cn1,CC(=O)Nc1cnc(C(C)(C)C)[c]n1 + [H],106.8
vinyl,C=Cc1cnc(NC(C)=O)cn1,C=Cc1[c]nc(NC(C)=O)cn1 + [H],107.3
acetamido,CC(=O)Nc1cnc(NC(C)=O)cn1,CC(=O)Nc1[c]nc(NC(C)=O)cn1 + [H],109.7
carboxy,CC(=O)Nc1cnc(C(=O)O)cn1,CC(=O)Nc1cnc(C(=O)O)[c]n1 + [H],110.5
H,CC(=O)Nc1cnccn1,CC(=O)Nc1cnc[c]n1 + [H],108.0
benzyl,CC(=O)Nc1cnc(Cc2ccccc2)cn1,CC(=O)Nc1cnc(Cc2ccccc2)[c]n1 + [H],107.7
carbamoyl,CC(=O)Nc1cnc(C(N)=O)cn1,CC(=O)Nc1cnc(C(N)=O)[c]n1 + [H],110.4
methoxy,COc1cnc(NC(C)=O)cn1,COc1[c]nc(NC(C)=O)cn1 + [H],108.4

substituent	molecule	product	bond dissociation enthalpy (kcal/mol)
nitrosooxy	CC(=O)CON=O	[CH2]C(=O)CON=O + [H]	96.0
H	acetone, CC(C)=O	[CH2]C(C)=O + [H]	96.4
2-furyl	2-(2-oxopropyl)furan, CC(=O)Cc1ccco1	[CH2]C(=O)Cc1ccco1 + [H]	96.2
phenyl	(2-oxopropyl)benzene, CC(=O)Cc1ccccc1	[CH2]C(=O)Cc1ccccc1 + [H]	96.2
methylsulfonyloxy	CC(=O)COS(C)(=O)=O	[CH2]C(=O)COS(C)(=O)=O + [H]	96.9
2-oxopropyl	CC(=O)CCC(C)=O	[CH2]C(=O)CCC(C)=O + [H]	96.7
methylsulfinyl	CC(=O)CS(C)=O	[CH2]C(=O)CS(C)=O + [H]	96.1
4-fluorophenyl	CC(=O)Cc1ccc(F)cc1	[CH2]C(=O)Cc1ccc(F)cc1 + [H]	96.4
trifluoromethoxy	CC(=O)COC(F)(F)F	[CH2]C(=O)COC(F)(F)F + [H]	95.7
acetoxy	CC(=O)COC(C)=O	[CH2]C(=O)COC(C)=O + [H]	96.8
diazomethyl	CC(=O)CC=[N+]=[N-]	[CH2]C(=O)CC=[N+]=[N-] + [H]	96.2
4-methoxyphenyl	COc1ccc(CC(C)=O)cc1	[CH2]C(=O)Cc1ccc(OC)cc1 + [H]	96.3
difluoromethyl	CC(=O)CC(F)F	[CH2]C(=O)CC(F)F + [H]	96.2
nitrooxy	CC(=O)CO[N+](=O)[O-]	[CH2]C(=O)CO[N+](=O)[O-] + [H]	96.2
carboxy	CC(=O)CC(=O)O	[CH2]C(=O)CC(=O)O + [H]	96.6
hydroxy	CC(=O)CO	[CH2]C(=O)CO + [H]	96.4
isopropenyl	C=C(C)CC(C)=O	[CH2]C(=O)CC(=C)C + [H]	96.1
phosphonooxy	CC(=O)COP(=O)(O)O	[CH2]C(=O)COP(=O)(O)O + [H]	96.7
cyanomethyl	CC(=O)CCC#N	[CH2]C(=O)CCC#N + [H]	96.4
formyl	CC(=O)CC=O	[CH2]C(=O)CC=O + [H]	95.9

substituent,molecule,product,bond dissociation enthalpy (kcal/mol)
isopropyl,CSC(CC(C)C)OC(C)=O,CS[C](CC(C)C)OC(C)=O + [H],95.2
silyl,CSC(C[SiH3])OC(C)=O,CS[C](C[SiH3])OC(C)=O + [H],94.2
H,CSC(C)OC(C)=O,CS[C](C)OC(C)=O + [H],95.2
4-aminophenyl,CSC(Cc1ccc(N)cc1)OC(C)=O,CS[C](Cc1ccc(N)cc1)OC(C)=O + [H],95.1
phenoxy,CSC(COc1ccccc1)OC(C)=O,CS[C](COc1ccccc1)OC(C)=O + [H],95.6
4-fluorophenyl,CSC(Cc1ccc(F)cc1)OC(C)=O,CS[C](Cc1ccc(F)cc1)OC(C)=O + [H],96.0